# Calculated bonds broken and formed (isolated molecules, 298.15 K, bond dissociation enthalpies in kJ/mol, ±2 kJ/mol)

CN(C)COC(=O)c1ccccc1 + S -> CN(C)COC(=O)c1cccc(S)c1 + [H][H]
Broken: C-H in CN(C)COC(=O)c1ccccc1 472, S-H in S 380
Formed: C-S in CN(C)COC(=O)c1cccc(S)c1 367, H-H in [H][H] 435
ΔH = 852 - 802 = 50 kJ/mol